Distorted molecules: calculated positions (Å) and forces (kcal/mol/Å, ±0.2); atoms in the order of the SMILES, hydrogens last

## COCO/C=C/OC(C)=O

Energy above the relaxed shape: 89.8 kcal/mol

20
positions, forces
C 2.729 0.679 1.722 6.1 64.7 100.2
O 2.096 1.176 0.661 -43.4 -15.6 -114.7
C 2.267 0.276 -0.543 82.5 121.9 -32.7
O 2.003 -0.974 -0.324 -55.1 -74.0 7.0
C 0.610 -1.244 -0.395 18.3 11.4 -7.7
C -0.297 -0.225 -0.432 -21.4 -194.7 -13.2
O -1.577 -0.754 -0.504 -30.2 10.5 9.9
C -2.669 0.254 -0.529 20.5 -304.4 10.5
C -3.884 -0.471 -0.556 -138.3 37.0 -13.7
O -2.362 1.264 -0.724 66.5 338.3 -42.1
H 3.823 0.682 1.635 -1.4 -6.4 -1.8
H 2.340 -0.261 2.093 0.9 -6.0 2.0
H 2.436 1.590 2.506 25.4 -62.0 -26.2
H 1.672 0.723 -1.488 27.1 -15.1 56.3
H 3.453 0.372 -0.736 -58.4 -7.6 3.6
H 0.397 -2.339 -0.547 3.0 37.6 7.8
H -0.207 0.709 -0.226 19.8 131.4 23.6
H -4.869 0.320 -1.007 73.5 -51.1 31.4
H -4.199 -0.646 0.498 2.9 -16.1 -22.2
H -3.859 -1.296 -1.281 1.4 0.2 21.9

## COC(=O)C=C=CCC(C)=O

Energy above the relaxed shape: 8.0 kcal/mol

21
positions, forces
C -2.864 1.198 -0.213 34.6 54.6 -39.8
O -1.763 0.448 0.264 2.8 -8.1 15.4
C -1.812 0.234 1.593 39.5 -29.1 -2.1
O -2.674 0.598 2.317 -37.2 21.4 17.0
C -0.674 -0.569 2.134 41.7 -24.1 -69.8
C 0.238 -1.135 1.290 -56.2 35.9 56.1
C 1.121 -1.627 0.495 13.3 -14.3 -23.6
C 2.334 -0.860 0.024 18.1 -2.9 16.2
C 2.154 -0.462 -1.411 -0.4 -22.1 -29.6
C 1.285 0.736 -1.685 35.0 19.7 1.3
O 2.642 -1.155 -2.299 -9.0 18.6 15.0
H -3.796 0.735 -0.055 -23.0 -17.6 4.8
H -2.873 2.213 0.278 -1.1 -24.1 -12.7
H -2.625 1.315 -1.323 -14.9 -2.0 35.6
H -0.623 -0.771 3.177 -3.5 2.8 13.2
H 0.944 -2.613 0.043 3.1 9.1 4.5
H 3.228 -1.514 0.085 -11.2 10.5 -0.2
H 2.486 0.048 0.629 -2.3 -9.7 -0.8
H 0.390 0.700 -1.100 -14.7 -2.1 5.7
H 1.103 0.838 -2.752 -2.2 -0.9 2.4
H 1.861 1.634 -1.325 -12.6 -15.8 -8.7